Deprotonation enthalpies (calculated, isolated molecules, 298.15 K, ±1.9 kJ/mol)

CC(=O)c1cccnn1

ion formed: atom, deprotonation enthalpy (kJ/mol)
[CH2-]C(=O)c1cccnn1: C, 1496.1

CC(=NO)N1CCCO1

CC(=N[O-])N1CCCO1: O, 1505.2

O=C(O)C1CNC1=O

O=C([O-])C1CNC1=O: O, 1411.1
O=C(O)C1C[N-]C1=O: N, 1425.7
O=C(O)[C-]1CNC1=O: C, 1435.0

NCCOCS

NCCOC[S-]: S, 1448.8
[NH-]CCOCS: N, 1631.6

NC(=O)CSCBr

[NH-]C(=O)CSCBr: N, 1457.0
NC(=O)[CH-]SCBr: C, 1474.5

CSc1ccccc1O

CSc1ccccc1[O-]: O, 1445.0

COC=NO

COC=N[O-]: O, 1533.8

N#CCC(=N)OCC=O

N#C[CH-]C(=N)OCC=O: C, 1413.5
N#CCC(=N)O[CH-]C=O: C, 1440.7

OC1C=C(C2CC2)C1

[O-]C1C=C(C2CC2)C1: O, 1557.0

OOCC=CS

OOCC=C[S-]: S, 1391.3